Effects of one substituent (calculated, gas phase, 298.15 K, from a machine-learned potential, ±2 kJ/mol):

Bond dissociation enthalpy:

substituent: molecule, product, bond dissociation enthalpy (kJ/mol)
isopropenyl: C=C(C)N(C(=O)O)N(C)C, C=C(C)N([C]=O)N(C)C + [OH], 420
4-methoxyphenyl: COc1ccc(N(C(=O)O)N(C)C)cc1, COc1ccc(N([C]=O)N(C)C)cc1 + [OH], 434
chloromethyl: CN(C)N(CCl)C(=O)O, CN(C)N([C]=O)CCl + [OH], 446
H: CN(C)NC(=O)O, CN(C)N[C]=O + [OH], 449
phenoxy: CN(C)N(Oc1ccccc1)C(=O)O, CN(C)N([C]=O)Oc1ccccc1 + [OH], 453
carboxy: CN(C)N(C(=O)O)C(=O)O, CN(C)N([C]=O)C(=O)O + [OH], 481

substituent: molecule, product, bond dissociation enthalpy (kJ/mol)
vinyl: C=CCOc1cccc(O)c1, C=C[CH]Oc1cccc(O)c1 + [H], 342
phenyl: Oc1cccc(OCc2ccccc2)c1, Oc1cccc(O[CH]c2ccccc2)c1 + [H], 355
formyl: O=CCOc1cccc(O)c1, O=C[CH]Oc1cccc(O)c1 + [H], 355
acetyl: CC(=O)COc1cccc(O)c1, CC(=O)[CH]Oc1cccc(O)c1 + [H], 363
carboxy: O=C(O)COc1cccc(O)c1, O=C(O)[CH]Oc1cccc(O)c1 + [H], 371
methylthio: CSCOc1cccc(O)c1, CS[CH]Oc1cccc(O)c1 + [H], 390
dimethylamino: CN(C)COc1cccc(O)c1, CN(C)[CH]Oc1cccc(O)c1 + [H], 394
nitro: O=[N+]([O-])COc1cccc(O)c1, O=[N+]([O-])[CH]Oc1cccc(O)c1 + [H], 394
cyclopropyl: Oc1cccc(OCC2CC2)c1, Oc1cccc(O[CH]C2CC2)c1 + [H], 396
amino: NCOc1cccc(O)c1, N[CH]Oc1cccc(O)c1 + [H], 400
methyl: CCOc1cccc(O)c1, C[CH]Oc1cccc(O)c1 + [H], 403
acetamido: CC(=O)NCOc1cccc(O)c1, CC(=O)N[CH]Oc1cccc(O)c1 + [H], 403
ethyl: CCCOc1cccc(O)c1, CC[CH]Oc1cccc(O)c1 + [H], 404
isopropyl: CC(C)COc1cccc(O)c1, CC(C)[CH]Oc1cccc(O)c1 + [H], 405
methylsulfonyl: CS(=O)(=O)COc1cccc(O)c1, CS(=O)(=O)[CH]Oc1cccc(O)c1 + [H], 405
aminomethyl: NCCOc1cccc(O)c1, NC[CH]Oc1cccc(O)c1 + [H], 406
bromo: Oc1cccc(OCBr)c1, Oc1cccc(O[CH]Br)c1 + [H], 407
trifluoromethyl: Oc1cccc(OCC(F)(F)F)c1, Oc1cccc(O[CH]C(F)(F)F)c1 + [H], 407
hydroxymethyl: OCCOc1cccc(O)c1, OC[CH]Oc1cccc(O)c1 + [H], 408
chloro: Oc1cccc(OCCl)c1, Oc1cccc(O[CH]Cl)c1 + [H], 409

Proton affinity:

substituent: molecule, product, proton affinity (kJ/mol)
nitro: CC(C)c1nccc([N+](=O)[O-])n1, CC(C)c1nccc([N+](=O)[O-])[nH+]1, 867
cyano: CC(C)c1nccc(C#N)n1, CC(C)c1nccc(C#N)[nH+]1, 868
bromo: CC(C)c1nccc(Br)n1, CC(C)c1nccc(Br)[nH+]1, 899
cyanomethyl: CC(C)c1nccc(CC#N)n1, CC(C)c1nccc(CC#N)[nH+]1, 903
carboxy: CC(C)c1nccc(C(=O)O)n1, CC(C)c1nccc(C(=O)O)[nH+]1, 908
mercapto: CC(C)c1nccc(S)n1, CC(C)c1nccc(S)[nH+]1, 913
acetyl: CC(=O)c1ccnc(C(C)C)n1, CC(=O)c1ccnc(C(C)C)[nH+]1, 923
methoxy: COc1ccnc(C(C)C)n1, COc1ccnc(C(C)C)[nH+]1, 925
acetoxy: CC(=O)Oc1ccnc(C(C)C)n1, CC(=O)Oc1ccnc(C(C)C)[nH+]1, 933
vinyl: C=Cc1ccnc(C(C)C)n1, C=Cc1ccnc(C(C)C)[nH+]1, 933
cyclobutyl: CC(C)c1nccc(C2CCC2)n1, CC(C)c1nccc(C2CCC2)[nH+]1, 948
acetamido: CC(=O)Nc1ccnc(C(C)C)n1, CC(=O)Nc1ccnc(C(C)C)[nH+]1, 950
phenyl: CC(C)c1nccc(-c2ccccc2)n1, CC(C)c1nccc(-c2ccccc2)[nH+]1, 950